Bonds broken and formed, computed (gas phase, 298.15 K, bond dissociation enthalpies in kJ/mol, ±2 kJ/mol):

CCCN(C)C(C)=O + F → CCCF + CNC(C)=O: ΔH 24 kJ/mol
  broken: C-N in CCCN(C)C(C)=O 375, F-H in F 570
  formed: C-F in CCCF 474, N-H in CNC(C)=O 447